Computed bond dissociation enthalpies of NCNS(=O)(=O)c1cccc(C(F)(F)F)c1 (gas phase, 298.15 K, machine-learned potential, ±3 kJ/mol)

bond	radicals formed	bond dissociation enthalpy (kJ/mol)
C-N	amino radical, [NH2] + [CH2]NS(=O)(=O)c1cccc(C(F)(F)F)c1	349.5
C-N	[CH2]N + [NH]S(=O)(=O)c1cccc(C(F)(F)F)c1	355.8
N-S	[NH]CN + O=[S](=O)c1cccc(C(F)(F)F)c1	308.9
C-S	NCN[S](=O)=O + FC(F)(F)c1c[c]ccc1	345.5
C-C	NCNS(=O)(=O)c1c[c]ccc1 + F[C](F)F	458.5
C-F	NCNS(=O)(=O)c1cccc([C](F)F)c1 + fluorine atom, [F]	498.2
N-H	[NH]CNS(=O)(=O)c1cccc(C(F)(F)F)c1 + hydrogen atom, [H]	425.2
C-H	N[CH]NS(=O)(=O)c1cccc(C(F)(F)F)c1 + hydrogen atom, [H]	379.2
N-H	NC[N]S(=O)(=O)c1cccc(C(F)(F)F)c1 + hydrogen atom, [H]	430.8
C-H	NCNS(=O)(=O)c1[c]ccc(C(F)(F)F)c1 + hydrogen atom, [H]	480.0
C-H	NCNS(=O)(=O)c1c[c]cc(C(F)(F)F)c1 + hydrogen atom, [H]	476.3
C-H	NCNS(=O)(=O)c1cc[c]c(C(F)(F)F)c1 + hydrogen atom, [H]	479.4
C-H	NCNS(=O)(=O)c1[c]c(C(F)(F)F)ccc1 + hydrogen atom, [H]	483.4